**Reaction enthalpies from bond strengths, computed (gas phase, 298.15 K, bond dissociation enthalpies in kJ/mol, from a machine-learned potential, ±2 kJ/mol)**

NCC=CC=NB(O)O + O -> NCC=CO + C=NB(O)O
Broken: C-C in NCC=CC=NB(O)O 423, O-H in O 496
Formed: C-O in NCC=CO 476, C-H in C=NB(O)O 386
ΔH = 919 - 862 = 57 kJ/mol

OB(O)N=CC=CCl + [H][H] -> C=NB(O)O + C=CCl
Broken: C-C in OB(O)N=CC=CCl 423, H-H in [H][H] 435
Formed: C-H in C=NB(O)O 386, C-H in C=CCl 469
ΔH = 858 - 855 = 3 kJ/mol

OCN=CC=CB(O)O + O -> ON=CC=CB(O)O + CO
Broken: N-C in OCN=CC=CB(O)O 324, O-H in O 496
Formed: N-O in ON=CC=CB(O)O 267, C-H in CO 402
ΔH = 820 - 669 = 151 kJ/mol

CC(=O)OC=CC=O + C -> CC=O + C=COC(C)=O
Broken: C-C in CC(=O)OC=CC=O 420, C-H in C 438
Formed: C-C in CC=O 353, C-H in C=COC(C)=O 477
ΔH = 858 - 830 = 28 kJ/mol

C[Si](C)(C)C=CC=O + ClCl -> O=CCl + C[Si](C)(C)C=CCl
Broken: C-C in C[Si](C)(C)C=CC=O 389, Cl-Cl in ClCl 242
Formed: C-Cl in O=CCl 347, C-Cl in C[Si](C)(C)C=CCl 387
ΔH = 631 - 734 = -103 kJ/mol